**Geometry and vibrations, computed (gas phase, Å, at the energy minimum)**

**CNC1(OC(F)(F)F)CCC1, C6H10F3NO**

21
CNC1(OC(F)(F)F)CCC1
H 1.30 1.09 2.02
C -1.36 1.60 -0.82
F 0.21 -3.36 0.76
F -1.02 -2.72 -0.88
H 2.86 0.94 1.20
H -2.38 1.84 -1.09
H -0.71 2.43 -1.05
C -1.12 1.06 0.61
O -0.30 -1.26 0.64
H -0.12 0.30 -2.23
H -0.72 1.74 1.35
F 1.06 -2.22 -0.86
H 1.98 -0.52 1.72
C -0.02 -2.35 -0.07
C -0.13 0.05 -0.00
H -1.99 0.55 1.00
C -0.79 0.27 -1.37
H -1.58 -0.46 -1.55
N 1.20 0.52 0.01
H 1.75 0.03 -0.68
C 1.87 0.49 1.31

Vibrational wavenumbers, cm⁻¹: 24, 85, 131, 154, 165, 204, 231, 312, 335, 379, 413, 470, 522, 547, 633, 676, 699, 753, 768, 807, 847, 899, 940, 951, 971, 1067, 1081, 1089, 1136, 1161, 1172, 1199, 1212, 1227, 1259, 1265, 1283, 1298, 1322, 1365, 1463, 1475, 1484, 1499, 1506, 1515, 1538, 3025, 3088, 3090, 3097, 3102, 3137, 3146, 3156, 3166, 3561
Zero-point energy: 104.5 kcal/mol
Entropy at 298.15 K (vibrations below 60 cm^-1 counted as 60): 423.2 J/(mol K)
Rotational constants (GHz): 1.679, 0.896, 0.727

**CN(C)N1CCC(Br)CC1, C7H15BrN2**

25
CN(C)N1CCC(Br)CC1
H 2.04 -1.71 0.67
H -2.06 -0.70 0.66
C -1.79 1.41 0.35
H -1.05 3.39 -0.13
C 0.45 1.92 -0.67
H -2.52 1.74 1.08
H 0.72 -1.56 1.85
C 0.89 0.53 -0.26
H 1.36 0.57 0.73
H 1.42 -1.90 -1.76
H 1.04 -3.12 1.08
C -0.67 2.44 0.22
H 1.29 2.61 -0.65
H -0.85 0.04 1.72
H -0.31 -2.11 -2.14
N -0.26 -0.37 -0.29
H 0.59 -3.39 -1.28
C 1.02 -2.04 0.92
N 0.05 -1.76 -0.12
H 0.06 1.88 -1.69
H -2.28 1.36 -0.63
H 1.64 0.16 -0.96
C -1.26 0.03 0.69
C 0.46 -2.31 -1.40
Br 0.04 2.87 2.01

Vibrational wavenumbers, cm⁻¹: 62, 91, 155, 182, 242, 261, 275, 294, 338, 351, 368, 450, 477, 490, 506, 553, 702, 775, 821, 867, 914, 935, 1014, 1019, 1044, 1054, 1080, 1102, 1111, 1116, 1164, 1189, 1206, 1222, 1254, 1276, 1285, 1297, 1329, 1350, 1363, 1391, 1393, 1418, 1438, 1459, 1466, 1480, 1487, 1498, 1504, 1509, 1518, 1520, 2958, 2964, 2971, 2985, 3035, 3038, 3083, 3087, 3091, 3102, 3104, 3112, 3122, 3131, 3144
Zero-point energy: 139.5 kcal/mol
Entropy at 298.15 K (vibrations below 60 cm^-1 counted as 60): 424.1 J/(mol K)
Rotational constants (GHz): 2.029, 0.483, 0.465